Reaction thermochemistry, calculated (isolated molecules, 298.15 K, ±0.9 kcal/mol)

| reaction | type | heat of reaction (kcal/mol) |
| --- | --- | --- |
| COC(=O)c1cc2ccc(O)cc2o1 + O[N+](=O)[O-] (nitric acid) → COC(=O)c1cc2cc([N+](=O)[O-])c(O)cc2o1 + O (water) | nitration of the aromatic ring with nitric acid | -32.8 |
| COC(=O)c1cc2ccc(O)cc2o1 + O (water) → CO (methanol) + O=C(O)c1cc2ccc(O)cc2o1 | hydrolysis of the C(=O)-O bond | 5.1 |
| COC(=O)c1cc2ccc(O)cc2o1 + ClCl (chlorine) → COC(=O)c1cc2c(Cl)cc(O)cc2o1 + Cl (hydrogen chloride) | chlorination of the aromatic ring | -28.9 |
| COC(=O)c1cc2ccc(O)cc2o1 + ClCl (chlorine) → COC(=O)c1cc2cc(Cl)c(O)cc2o1 + Cl (hydrogen chloride) | chlorination of the aromatic ring | -29.9 |
| COC(=O)c1cc2ccc(S)cc2o1 + ClCl (chlorine) → COC(=O)c1cc2c(Cl)cc(S)cc2o1 + Cl (hydrogen chloride) | chlorination of the aromatic ring | -28.8 |
| COC(=O)c1cc2ccc(S)cc2o1 + ClCl (chlorine) → COC(=O)c1cc2ccc(S)c(Cl)c2o1 + Cl (hydrogen chloride) | chlorination of the aromatic ring | -27.6 |
| COC(=O)c1cc2ccc(S)cc2o1 + O[N+](=O)[O-] (nitric acid) → COC(=O)c1cc2c([N+](=O)[O-])cc(S)cc2o1 + O (water) | nitration of the aromatic ring with nitric acid | -28.8 |
| COC(=O)c1cc2ccc(S)cc2o1 + ClCl (chlorine) → O=C(OCCl)c1cc2ccc(S)cc2o1 + Cl (hydrogen chloride) | chlorination of a saturated carbon | -27.8 |
| COC(=O)c1cc2ccc(SC)cc2o1 + O[N+](=O)[O-] (nitric acid) → COC(=O)c1oc2cc(SC)ccc2c1[N+](=O)[O-] + O (water) | nitration of the aromatic ring with nitric acid | -20.7 |
| COC(=O)c1cc2ccc(SC)cc2o1 + C (methane) → COC=O (methyl formate) + CSc1ccc2cc(C)oc2c1 | exchange of groups with methane | 5.8 |
| COC(=O)c1cc2ccc(SC)cc2o1 + ClCl (chlorine) → COC(=O)c1cc2ccc(SCCl)cc2o1 + Cl (hydrogen chloride) | chlorination of a saturated carbon | -26.0 |
| COC(=O)c1cc2ccc(SC)cc2o1 + O (water) → CO (methanol) + CSc1ccc2cc(C(=O)O)oc2c1 | hydrolysis of the C(=O)-O bond | 5.1 |
| COC(=O)c1ccc2cc(Br)oc2c1 + Cl (hydrogen chloride) → COC(=O)c1ccc2cc(Cl)oc2c1 + Br (hydrogen bromide) | exchange of bromine for chlorine | 0.6 |
| COC(=O)c1ccc2cc(Br)oc2c1 + ClCl (chlorine) → O=C(OCCl)c1ccc2cc(Br)oc2c1 + Cl (hydrogen chloride) | chlorination of a saturated carbon | -26.8 |
| COC(=O)c1ccc2cc(Br)oc2c1 + O[N+](=O)[O-] (nitric acid) → COC(=O)c1ccc2c([N+](=O)[O-])c(Br)oc2c1 + O (water) | nitration of the aromatic ring with nitric acid | -24.0 |
| COC(=O)c1ccc2cc(Br)oc2c1 + O (water) → CO (methanol) + O=C(O)c1ccc2cc(Br)oc2c1 | hydrolysis of the C(=O)-O bond | 5.0 |
| COC(=O)c1ccc2cc(C(=O)OC)oc2c1 + C (methane) → COC(=O)c1cc2ccc(C)cc2o1 + COC=O (methyl formate) | exchange of groups with methane | 9.8 |
| COC(=O)c1ccc2cc(C(=O)OC)oc2c1 + ClCl (chlorine) → COC(=O)c1cc2ccc(C(=O)OCCl)cc2o1 + Cl (hydrogen chloride) | chlorination of a saturated carbon | -26.7 |
| COC(=O)c1ccc2cc(C(=O)OC)oc2c1 + O[N+](=O)[O-] (nitric acid) → COC(=O)c1ccc2c([N+](=O)[O-])c(C(=O)OC)oc2c1 + O (water) | nitration of the aromatic ring with nitric acid | -20.1 |
| COC(=O)c1ccc2cc(C(=O)OC)oc2c1 + O (water) → CO (methanol) + COC(=O)c1ccc2cc(C(=O)O)oc2c1 | hydrolysis of the C(=O)-O bond | 5.3 |
| COC(=O)c1ccc2cc(C(C)=O)oc2c1 + O (water) → COC(=O)c1ccc2cc(C(C)(O)O)oc2c1 | hydration of the carbonyl group | -2.8 |
| COC(=O)c1ccc2cc(C(C)=O)oc2c1 + ClCl (chlorine) → COC(=O)c1ccc2cc(C(=O)CCl)oc2c1 + Cl (hydrogen chloride) | chlorination of a saturated carbon | -23.3 |
| COC(=O)c1ccc2cc(C(C)=O)oc2c1 + C#N (hydrogen cyanide) → COC(=O)c1ccc2cc(C(C)(O)C#N)oc2c1 | addition of hydrogen cyanide to the carbonyl group | -7.1 |
| COC(=O)c1ccc2cc(C(C)=O)oc2c1 + ClCl (chlorine) → COC(=O)c1cc2oc(C(C)=O)cc2cc1Cl + Cl (hydrogen chloride) | chlorination of the aromatic ring | -22.7 |
| COC(=O)c1ccc2cc(C(F)(F)F)oc2c1 + C (methane) → COC(=O)c1ccc2cc(C)oc2c1 + FC(F)F (fluoroform) | exchange of groups with methane | -1.4 |
| COC(=O)c1ccc2cc(C(F)(F)F)oc2c1 + ClCl (chlorine) → COC(=O)c1cc2oc(C(F)(F)F)cc2cc1Cl + Cl (hydrogen chloride) | chlorination of the aromatic ring | -22.6 |
| COC(=O)c1ccc2cc(C(F)(F)F)oc2c1 + O (water) → CO (methanol) + O=C(O)c1ccc2cc(C(F)(F)F)oc2c1 | hydrolysis of the C(=O)-O bond | 5.1 |
| COC(=O)c1ccc2cc(C(F)(F)F)oc2c1 + C (methane) → COC=O (methyl formate) + Cc1ccc2cc(C(F)(F)F)oc2c1 | exchange of groups with methane | 9.6 |
| COC(=O)c1ccc2cc(C)oc2c1 + ClCl (chlorine) → COC(=O)c1cc2oc(C)cc2cc1Cl + Cl (hydrogen chloride) | chlorination of the aromatic ring | -23.2 |
| COC(=O)c1ccc2cc(C)oc2c1 + ClCl (chlorine) → COC(=O)c1ccc2cc(CCl)oc2c1 + Cl (hydrogen chloride) | chlorination of a saturated carbon | -24.6 |
| COC(=O)c1ccc2cc(C)oc2c1 + C (methane) → COC=O (methyl formate) + Cc1ccc2cc(C)oc2c1 | exchange of groups with methane | 10.8 |
| COC(=O)c1ccc2cc(C)oc2c1 + ClCl (chlorine) → Cc1cc2ccc(C(=O)OCCl)cc2o1 + Cl (hydrogen chloride) | chlorination of a saturated carbon | -27.0 |
| COC(=O)c1ccc2cc(CO)oc2c1 + C (methane) → CO (methanol) + COC(=O)c1ccc2cc(C)oc2c1 | exchange of groups with methane | 2.9 |
| COC(=O)c1ccc2cc(CO)oc2c1 + ClCl (chlorine) → O=C(OCCl)c1ccc2cc(CO)oc2c1 + Cl (hydrogen chloride) | chlorination of a saturated carbon | -26.9 |
| COC(=O)c1ccc2cc(CO)oc2c1 + O[N+](=O)[O-] (nitric acid) → COC(=O)c1ccc2cc(CO)oc2c1[N+](=O)[O-] + O (water) | nitration of the aromatic ring with nitric acid | -20.1 |
| COC(=O)c1ccc2cc(CO)oc2c1 + C (methane) → COC=O (methyl formate) + Cc1ccc2cc(CO)oc2c1 | exchange of groups with methane | 10.4 |
| COC(=O)c1ccc2cc(Cl)oc2c1 + ClCl (chlorine) → O=C(OCCl)c1ccc2cc(Cl)oc2c1 + Cl (hydrogen chloride) | chlorination of a saturated carbon | -26.8 |
| COC(=O)c1ccc2cc(Cl)oc2c1 + O[N+](=O)[O-] (nitric acid) → COC(=O)c1ccc2cc(Cl)oc2c1[N+](=O)[O-] + O (water) | nitration of the aromatic ring with nitric acid | -19.0 |
| COC(=O)c1ccc2cc(Cl)oc2c1 + ClCl (chlorine) → COC(=O)c1cc2oc(Cl)cc2cc1Cl + Cl (hydrogen chloride) | chlorination of the aromatic ring | -22.8 |
| COC(=O)c1ccc2cc(Cl)oc2c1 + C (methane) → COC=O (methyl formate) + Cc1ccc2cc(Cl)oc2c1 | exchange of groups with methane | 10.3 |
| COC(=O)c1ccc2cc(N(C)C)oc2c1 + ClCl (chlorine) → COC(=O)c1ccc2c(Cl)c(N(C)C)oc2c1 + Cl (hydrogen chloride) | chlorination of the aromatic ring | -23.7 |
| COC(=O)c1ccc2cc(N(C)C)oc2c1 + C (methane) → COC=O (methyl formate) + Cc1ccc2cc(N(C)C)oc2c1 | exchange of groups with methane | 11.6 |
| COC(=O)c1ccc2cc(N(C)C)oc2c1 + ClCl (chlorine) → COC(=O)c1ccc2cc(N(C)CCl)oc2c1 + Cl (hydrogen chloride) | chlorination of a saturated carbon | -31.9 |
| COC(=O)c1ccc2cc(N(C)C)oc2c1 + ClCl (chlorine) → COC(=O)c1cc(Cl)c2cc(N(C)C)oc2c1 + Cl (hydrogen chloride) | chlorination of the aromatic ring | -29.7 |
| COC(=O)c1ccc2cc(N)oc2c1 + O[N+](=O)[O-] (nitric acid) → COC(=O)c1ccc2cc(N)oc2c1[N+](=O)[O-] + O (water) | nitration of the aromatic ring with nitric acid | -20.6 |
| COC(=O)c1ccc2cc(N)oc2c1 + ClCl (chlorine) → COC(=O)c1ccc2c(Cl)c(N)oc2c1 + Cl (hydrogen chloride) | chlorination of the aromatic ring | -27.2 |
| COC(=O)c1ccc2cc(N)oc2c1 + ClCl (chlorine) → COC(=O)c1cc(Cl)c2cc(N)oc2c1 + Cl (hydrogen chloride) | chlorination of the aromatic ring | -29.6 |
| COC(=O)c1ccc2cc(N)oc2c1 + ClCl (chlorine) → Nc1cc2ccc(C(=O)OCCl)cc2o1 + Cl (hydrogen chloride) | chlorination of a saturated carbon | -28.5 |